**Geometry and vibrations of CC(=O)N[C@H]1C[C@H](O)C[C@@H]([C@@H](O)c2ccccc2S(N)(=O)=O)S1, C14H20N2O5S2 (computed, isolated molecules, Å, at the energy minimum)**

43
C14H20N2O5S2
C -2.990 5.233 -2.283
C -2.931 3.946 -1.500
O -3.869 3.545 -0.835
N -1.750 3.269 -1.567
C -1.590 2.002 -0.897
C -2.020 0.831 -1.768
C -1.891 -0.515 -1.067
O -2.703 -0.559 0.104
C -0.472 -0.825 -0.619
C 0.060 0.214 0.355
C 1.457 -0.080 0.917
O 1.788 0.855 1.936
C 1.493 -1.446 1.564
C 0.763 -1.620 2.739
C 0.706 -2.850 3.380
C 1.390 -3.941 2.858
C 2.140 -3.789 1.701
C 2.192 -2.551 1.062
S 3.188 -2.473 -0.400
N 4.352 -1.389 0.017
O 3.769 -3.765 -0.579
O 2.454 -1.855 -1.460
S 0.160 1.858 -0.430
H -3.857 5.201 -2.938
H -2.095 5.417 -2.872
H -3.131 6.052 -1.582
H -1.053 3.557 -2.231
H -2.196 2.037 0.006
H -3.064 0.995 -2.051
H -1.420 0.824 -2.682
H -2.206 -1.299 -1.763
H -3.601 -0.316 -0.136
H 0.185 -0.899 -1.485
H -0.484 -1.799 -0.126
H -0.626 0.303 1.200
H 2.180 -0.022 0.105
H 1.518 1.728 1.630
H 0.245 -0.768 3.154
H 0.128 -2.955 4.287
H 1.349 -4.902 3.350
H 2.692 -4.616 1.281
H 5.172 -1.840 0.395
H 4.567 -0.792 -0.770

Vibrational wavenumbers, cm⁻¹: 20, 22, 41, 44, 48, 65, 70, 79, 96, 114, 136, 146, 161, 174, 196, 216, 240, 271, 276, 291, 306, 328, 337, 360, 368, 381, 389, 404, 427, 440, 447, 453, 483, 509, 538, 547, 560, 573, 606, 623, 632, 650, 698, 736, 750, 756, 764, 784, 845, 860, 892, 902, 910, 964, 983, 987, 999, 1013, 1013, 1052, 1060, 1064, 1073, 1089, 1092, 1094, 1117, 1118, 1149, 1159, 1166, 1180, 1199, 1212, 1216, 1234, 1248, 1252, 1276, 1305, 1312, 1317, 1339, 1348, 1364, 1382, 1396, 1401, 1406, 1412, 1431, 1437, 1468, 1480, 1480, 1482, 1494, 1517, 1539, 1592, 1622, 1644, 1745, 3014, 3027, 3053, 3059, 3064, 3078, 3093, 3114, 3118, 3144, 3150, 3190, 3202, 3211, 3224, 3525, 3636, 3639, 3769, 3831
Zero-point energy: 9.363 eV
Entropy at 298.15 K (vibrations below 60 cm^-1 counted as 60): 682.4 J/(mol K)
Rotational constants (GHz): 0.461, 0.114, 0.107